Calculated enthalpies of isomers (isolated molecules, 298.15 K)

C12H22O2Si (±0.011 eV):

isomer: ΔH relative to the lowest isomer listed (eV)
C=C[C@@H](OC/C=C/CC(C)=O)[Si](C)(C)C: 0.000
C=C[C@@H](OC/C=C\CC(C)=O)[Si](C)(C)C: 0.081

C9H10F2N2O2 (±0.03 eV):

Nc1ccc([C@@H](NC(F)F)C(=O)O)cc1: 0.000
CN(C)c1cc(C(F)(F)C(=O)O)ccn1: 0.700
OCCc1c(C(F)F)ccnc1/C=N/O: 2.583
Cc1cccc(N(/C=N\O)OC(F)F)c1: 3.959

C8H13BrO3 (±0.02 eV):

CC(=O)C[C@@H](Br)CCCC(=O)O: 0.000
CC(=O)CCC[C@@H](Br)OC(C)=O: 0.350
COC(=O)CC[C@@H](Br)CC(C)=O: 0.385
CC(=O)CC[C@@H](C)OC(=O)CBr: 0.391

C13H24N2OS (±0.012 eV):

CS[C@@H]1CC[C@@H]2CC[C@@H](C)[C@]2(NC(C)=O)CN1: 0.000
CS[C@@H]1CC[C@@H]2CC[C@H](C)[C@]2(NC(C)=O)CN1: 0.072
CS[C@@H]1CC[C@@H]2CC[C@@H](C)[C@@]2(NC(C)=O)CN1: 0.177
CS[C@@H]1CC[C@H]2CC[C@@H](C)[C@@]2(NC(C)=O)CN1: 0.178